**Calculated enthalpies of isomers (gas phase, 298.15 K, ±1.2 kJ/mol)**

**C11H15NO2**

| isomer | enthalpy above the lowest of these (kJ/mol) |
| --- | --- |
| C=C[C@H](O/C=C\c1ccco1)N(C)C | 0 |
| C=C[C@H](O/C=C/c1ccco1)N(C)C | 5 |

**C12H13N5O**

| isomer | enthalpy above the lowest of these (kJ/mol) |
| --- | --- |
| CC[C@H]1CN1/C=N/c1ccc(/C=N/O)c(C#N)n1 | 0 |
| CC[C@H]1CN1/C=N/c1ccc(/C=N\O)c(C#N)n1 | 10 |
| CC[C@H]1CN1/C=N\c1ccc(/C=N/O)c(C#N)n1 | 14 |
| CC[C@H]1CN1/C=N\c1ccc(/C=N\O)c(C#N)n1 | 21 |

**C17H20N2OS**

| isomer | enthalpy above the lowest of these (kJ/mol) |
| --- | --- |
| C=Cc1cc(N)c(S)c(C)c1C#C[C@H]1CC[C@H]1NC(C)=O | 0 |
| C=Cc1cc(N)c(S)c(C)c1C#C[C@H]1CC[C@@H]1NC(C)=O | 4 |